Deprotonation enthalpies of Nc1ccc(C[SiH2]F)cc1 (computed, gas phase, 298.15 K, ±0.5 kcal/mol)

ion formed,atom,deprotonation enthalpy (kcal/mol)
[NH-]c1ccc(C[SiH2]F)cc1,N,362.7